## Conformers of O=N[C@@H](Cc1ccc(Cl)cc1)C(F)(F)F, calculated (isolated molecules, atoms numbered as in the SMILES, hydrogens last, ±0.1 kcal/mol)

conformer,shape,energy above the lowest (kcal/mol)
1,O1-N2-C3-C4 105°; N2-C3-C4-C5 -72°; C3-C4-C5-C6 95°; N2-C3-C12-F13 -65°,0.00
2,O1-N2-C3-C4 -4°; N2-C3-C4-C5 -76°; C3-C4-C5-C6 -73°; N2-C3-C12-F13 -66°,0.78
3,O1-N2-C3-C4 89°; N2-C3-C4-C5 -178°; C3-C4-C5-C6 76°; N2-C3-C12-F13 50°,0.86
4,O1-N2-C3-C4 29°; N2-C3-C4-C5 67°; C3-C4-C5-C6 92°; N2-C3-C12-F13 64°,1.78